Conformers (computed, isolated molecules, atoms numbered as in the SMILES, hydrogens last, ±0.1 kcal/mol):

O[C@@](c1ccccc1)([C@H]1CCCNCC1)C(F)(F)F:

| conformer | shape | ΔE (kcal/mol) |
| --- | --- | --- |
| 1 | H20-O1-C2-C3 -177°; O1-C2-C3-C4 0°; O1-C2-C9-C10 -58°; O1-C2-C16-F17 -48° | 0.00 |
| 2 | H20-O1-C2-C3 179°; O1-C2-C3-C4 177°; O1-C2-C9-C10 -59°; O1-C2-C16-F17 -49° | 0.48 |
| 3 | H20-O1-C2-C3 49°; O1-C2-C3-C4 44°; O1-C2-C9-C10 56°; O1-C2-C16-F17 -173° | 0.95 |
| 4 | H20-O1-C2-C3 -174°; O1-C2-C3-C4 9°; O1-C2-C9-C10 175°; O1-C2-C16-F17 -62° | 1.24 |
| 5 | H20-O1-C2-C3 61°; O1-C2-C3-C4 11°; O1-C2-C9-C10 170°; O1-C2-C16-F17 52° | 1.38 |

O=C(O)CNS(=O)(=O)CBr:

| conformer | shape | ΔE (kcal/mol) |
| --- | --- | --- |
| 1 | O1-C2-O3-H11 -1°; O1-C2-C4-N5 -8°; C2-C4-N5-S6 84°; C4-N5-S6-O7 155°; N5-S6-C9-Br10 -60° | 0.00 |
| 2 | O1-C2-O3-H11 1°; O1-C2-C4-N5 1°; C2-C4-N5-S6 -135°; C4-N5-S6-O7 147°; N5-S6-C9-Br10 59° | 0.04 |
| 3 | O1-C2-O3-H11 0°; O1-C2-C4-N5 -9°; C2-C4-N5-S6 163°; C4-N5-S6-O7 44°; N5-S6-C9-Br10 -53° | 0.83 |
| 4 | O1-C2-O3-H11 0°; O1-C2-C4-N5 -2°; C2-C4-N5-S6 95°; C4-N5-S6-O7 38°; N5-S6-C9-Br10 180° | 1.51 |
| 5 | O1-C2-O3-H11 3°; O1-C2-C4-N5 -165°; C2-C4-N5-S6 74°; C4-N5-S6-O7 -142°; N5-S6-C9-Br10 -60° | 1.97 |

16
O=C(O)CNS(=O)(=O)CBr conformer 1, 0.00 kcal/mol
O -1.271 0.204 1.386
C -0.783 -0.894 1.364
O -0.873 -1.770 2.376
C 0.021 -1.482 0.225
N 0.037 -0.693 -0.979
S 1.066 0.546 -1.197
O 1.234 0.715 -2.598
O 2.167 0.312 -0.319
C 0.271 2.016 -0.582
Br -1.375 2.377 -1.505
H -1.370 -1.337 3.081
H -0.369 -2.473 -0.001
H 1.045 -1.612 0.572
H -0.806 -0.632 -1.528
H 0.048 1.886 0.470
H 0.958 2.836 -0.766

16
O=C(O)CNS(=O)(=O)CBr conformer 2, 0.04 kcal/mol
O 0.669 -0.635 2.711
C 1.374 -0.757 1.745
O 2.603 -1.286 1.776
C 1.000 -0.324 0.352
N -0.324 0.269 0.384
S -1.434 -0.108 -0.744
O -2.709 -0.074 -0.106
O -0.994 -1.236 -1.496
C -1.431 1.301 -1.827
Br 0.293 1.624 -2.613
H 2.777 -1.539 2.692
H 1.747 0.385 -0.004
H 1.023 -1.192 -0.307
H -0.732 0.310 1.311
H -2.140 1.090 -2.621
H -1.720 2.173 -1.252

16
O=C(O)CNS(=O)(=O)CBr conformer 3, 0.83 kcal/mol
O -0.454 -1.584 2.147
C 0.311 -0.661 2.082
O 0.859 -0.059 3.146
C 0.763 -0.010 0.799
N 0.289 -0.812 -0.309
S 0.235 -0.190 -1.798
O 1.457 0.515 -2.012
O -0.219 -1.220 -2.663
C -1.007 1.095 -1.775
Br -2.697 0.470 -1.106
H 0.517 -0.507 3.930
H 1.848 0.064 0.790
H 0.364 1.009 0.799
H -0.467 -1.445 -0.082
H -0.666 1.912 -1.148
H -1.134 1.425 -2.801

16
O=C(O)CNS(=O)(=O)CBr conformer 4, 1.51 kcal/mol
O 1.317 1.475 -0.469
C 0.149 1.722 -0.614
O -0.365 2.958 -0.570
C -0.930 0.696 -0.879
N -0.423 -0.647 -0.997
S -0.405 -1.671 0.272
O -1.605 -1.436 1.001
O -0.057 -2.945 -0.254
C 0.958 -1.117 1.280
Br 1.129 -2.224 2.841
H 0.367 3.565 -0.404
H -1.662 0.725 -0.073
H -1.454 0.981 -1.791
H 0.335 -0.800 -1.645
H 1.871 -1.184 0.699
H 0.773 -0.098 1.602

CC(=O)N[C@@H]1C[C@@H](Cl)CC[C@@H]1C(C)(C)C:

| conformer | shape | ΔE (kcal/mol) |
| --- | --- | --- |
| 1 | C1-C2-N4-C5 178°; C2-N4-C5-C6 -85°; C10-C11-C12-C13 73°; N4 on C5 axial; Cl8 on C7 equatorial; C12 on C11 equatorial | 0.00 |
| 2 | C1-C2-N4-C5 -1°; C2-N4-C5-C6 -91°; C10-C11-C12-C13 -48°; N4 on C5 axial; Cl8 on C7 equatorial; C12 on C11 equatorial | 2.50 |
| 3 | C1-C2-N4-C5 -174°; C2-N4-C5-C6 60°; C10-C11-C12-C13 70°; N4 on C5 axial; Cl8 on C7 equatorial; C12 on C11 equatorial | 4.26 |
| 4 | C1-C2-N4-C5 -173°; C2-N4-C5-C6 -80°; C10-C11-C12-C13 53° | 5.47 |

CC(=O)N[C@@H]1C[C@H](Cl)CC[C@@H]1C(C)(C)C:

| conformer | shape | ΔE (kcal/mol) |
| --- | --- | --- |
| 1 | C1-C2-N4-C5 174°; C2-N4-C5-C6 -106°; C10-C11-C12-C13 -47°; N4 on C5 axial; Cl8 on C7 axial; C12 on C11 equatorial | 0.00 |
| 2 | C1-C2-N4-C5 -12°; C2-N4-C5-C6 -86°; C10-C11-C12-C13 -169°; N4 on C5 axial; Cl8 on C7 axial; C12 on C11 equatorial | 4.34 |
| 3 | C1-C2-N4-C5 -178°; C2-N4-C5-C6 -153°; C10-C11-C12-C13 150°; N4 on C5 equatorial; Cl8 on C7 equatorial; C12 on C11 axial | 5.63 |
| 4 | C1-C2-N4-C5 -176°; C2-N4-C5-C6 -82°; C10-C11-C12-C13 -68° | 6.68 |
| 5 | C1-C2-N4-C5 180°; C2-N4-C5-C6 -152°; C10-C11-C12-C13 -43°; N4 on C5 equatorial; Cl8 on C7 equatorial; C12 on C11 axial | 7.02 |

CC(=O)N[C@@H]1C[C@H](Cl)CC[C@H]1C(C)(C)C:

| conformer | shape | ΔE (kcal/mol) |
| --- | --- | --- |
| 1 | C1-C2-N4-C5 175°; C2-N4-C5-C6 -100°; C10-C11-C12-C13 79°; N4 on C5 equatorial; Cl8 on C7 equatorial; C12 on C11 equatorial | 0.00 |
| 2 | C1-C2-N4-C5 173°; C2-N4-C5-C6 -93°; C10-C11-C12-C13 -158°; N4 on C5 equatorial; Cl8 on C7 equatorial; C12 on C11 equatorial | 0.04 |
| 3 | C1-C2-N4-C5 -180°; C2-N4-C5-C6 64°; C10-C11-C12-C13 77°; N4 on C5 equatorial; Cl8 on C7 equatorial; C12 on C11 equatorial | 1.81 |
| 4 | C1-C2-N4-C5 179°; C2-N4-C5-C6 -159°; C10-C11-C12-C13 72° | 2.59 |
| 5 | C1-C2-N4-C5 170°; C2-N4-C5-C6 -84°; C10-C11-C12-C13 84°; N4 on C5 axial; Cl8 on C7 axial; C12 on C11 axial | 3.01 |

C#Cc1ccc(CO)nc1:

| conformer | shape | ΔE (kcal/mol) |
| --- | --- | --- |
| 1 | C5-C6-C7-O8 -180°; C6-C7-O8-H16 0°; hydrogen bond O8-H···N9 1.98 Å | 0.00 |
| 2 | C5-C6-C7-O8 0°; C6-C7-O8-H16 179° | 1.74 |

17
C#Cc1ccc(CO)nc1 conformer 1, 0.00 kcal/mol
C 2.536 1.443 -2.944
C 1.780 1.039 -2.095
C 0.883 0.565 -1.090
C -0.369 1.158 -0.888
C -1.194 0.659 0.100
C -0.754 -0.420 0.866
C -1.608 -1.010 1.962
O -0.975 -2.079 2.609
N 0.433 -0.992 0.680
C 1.231 -0.509 -0.274
H 3.202 1.800 -3.690
H -0.673 1.992 -1.504
H -2.168 1.093 0.283
H -1.843 -0.223 2.685
H -2.555 -1.345 1.528
H -0.118 -2.177 2.172
H 2.189 -0.995 -0.400

17
C#Cc1ccc(CO)nc1 conformer 2, 1.74 kcal/mol
C -3.144 -2.863 0.170
C -2.240 -2.064 0.119
C -1.166 -1.125 0.052
C -1.327 0.205 0.438
C -0.247 1.069 0.346
C 0.962 0.575 -0.132
C 2.184 1.435 -0.266
O 1.886 2.749 0.169
N 1.133 -0.697 -0.508
C 0.092 -1.518 -0.416
H -3.938 -3.566 0.214
H -2.284 0.548 0.804
H -0.324 2.105 0.634
H 2.498 1.422 -1.313
H 2.984 0.988 0.329
H 2.679 3.279 0.085
H 0.252 -2.543 -0.725